**Vibrations of CO/C=C\OCc1cccs1, C8H10O2S (calculated, isolated molecules, harmonic)**

Harmonic vibrations (cm^-1): 28, 63, 71, 114, 160, 167, 205, 255, 346, 370, 405, 489, 549, 575, 646, 678, 712, 758, 766, 806, 841, 873, 886, 901, 914, 1006, 1032, 1061, 1099, 1126, 1159, 1184, 1204, 1245, 1251, 1307, 1343, 1378, 1401, 1428, 1481, 1483, 1501, 1504, 1513, 1581, 1736, 3015, 3073, 3083, 3125, 3148, 3161, 3208, 3221, 3223, 3253
Zero-point energy: 437.3 kJ/mol
Entropy at 298.15 K (vibrations below 60 cm^-1 counted as 60): 438.9 J/(mol K)
Rotational constants (GHz): 1.444, 0.789, 0.605